Distorted molecules, calculated positions (pm), relaxed positions (pm), forces (nN, ±0.014) and work on the way back, half of force times distance (zJ). Atoms in the order of the SMILES, hydrogens last

## C1=C(c2cccs2)C[C@H]1C1CCC1

atom x y z x0 y0 z0 Fx Fy Fz work
C1 86.1 -82.0 27.4 89.9 -89.7 17.0 5.233 -12.432 -4.595 82
C2 120.6 36.8 -6.3 125.5 38.7 -3.0 5.656 8.093 -0.109 21
C3 248.1 110.6 -73.3 237.0 107.2 -63.7 -11.336 -17.381 5.533 119
C4 256.2 233.2 -73.0 255.7 243.0 -72.0 -2.227 21.006 1.910 104
C5 373.1 281.5 -129.6 376.4 278.6 -137.6 6.349 -2.193 -4.533 32
C6 445.5 159.1 -172.7 447.5 169.2 -178.4 2.424 9.029 -0.848 50
S7 371.3 18.5 -133.9 368.3 23.0 -137.2 0.501 -1.870 -0.618 -4
C8 7.9 100.7 73.2 2.3 94.9 64.9 -6.141 -7.885 -19.330 120
C9 -41.0 -62.6 87.2 -39.4 -54.3 87.7 -2.835 5.729 5.679 23
C10 -170.4 -92.0 17.1 -167.7 -97.4 21.3 1.225 -4.320 11.766 38
C11 -205.3 -245.4 30.7 -213.0 -244.7 35.3 -2.041 1.434 4.141 18
C12 -348.2 -190.8 41.4 -358.4 -194.1 47.4 -4.101 -3.811 9.481 56
C13 -309.7 -52.1 89.2 -302.1 -55.4 85.4 2.633 -1.280 -12.176 35
H14 142.2 -187.5 -10.1 135.8 -184.4 -8.4 -2.589 4.284 1.916 17
H15 185.5 328.2 -32.7 184.7 313.9 -31.9 2.001 -5.570 -1.341 38
H16 409.4 391.2 -158.2 409.1 380.1 -153.8 -1.582 -4.411 1.465 28
H17 539.1 171.1 -227.3 541.7 166.9 -230.3 -0.343 -0.935 0.376 1
H18 -62.7 164.2 -13.7 -65.5 150.5 -0.1 2.387 -2.597 4.287 44
H19 13.9 149.9 149.7 20.9 152.4 155.6 2.045 8.529 13.429 57
H20 -50.2 -87.7 200.5 -41.5 -82.2 193.5 0.297 0.237 -2.889 12
H21 -164.8 -72.3 -75.5 -165.8 -68.7 -84.2 0.260 3.065 -10.921 53
H22 -193.1 -315.5 -45.2 -188.9 -313.5 -45.5 1.034 -1.277 -2.619 1
H23 -171.4 -299.0 128.6 -177.8 -286.6 129.6 -0.743 2.234 -2.450 15
H24 -410.0 -193.9 -39.7 -407.4 -191.4 -49.8 -1.750 -0.011 -4.127 19
H25 -420.5 -244.7 129.2 -423.7 -243.7 118.7 2.820 1.595 -3.580 15
H26 -289.7 -49.4 183.3 -291.3 -45.3 193.6 1.149 0.852 9.447 49
H27 -355.8 35.0 43.2 -352.0 32.9 46.2 -0.328 -0.115 0.703 1

Sum of the work: 1045 zJ. Energy above the relaxed shape: 1062 zJ

## CC(=O)/C(C)=C/Cc1ccccc1

atom x y z x0 y0 z0 Fx Fy Fz work
C1 -312.6 165.0 61.1 -312.6 165.0 61.1 0.003 -0.007 -0.034 0
C2 -262.7 156.5 -81.3 -262.7 156.5 -81.3 -0.079 0.019 -0.038 0
O3 -339.6 172.5 -174.4 -339.6 172.5 -174.4 0.037 -0.008 0.053 0
C4 -118.8 128.7 -108.9 -118.8 128.7 -108.9 0.066 -0.026 0.031 0
C5 -83.4 120.9 -254.3 -83.4 120.9 -254.3 0.014 0.001 -0.018 0
C6 -33.0 113.4 -6.7 -33.0 113.4 -6.7 -0.068 0.001 -0.037 0
C7 113.9 84.9 -14.7 113.9 84.9 -14.7 -0.142 -0.283 -0.196 0
C8 146.7 -50.8 43.4 146.7 -50.8 43.4 2.037 2.131 2.435 0
C9 100.0 -167.0 -5.7 93.4 -166.2 -14.3 -6.477 1.088 -8.571 59
C10 123.4 -291.5 37.6 123.4 -291.5 37.6 1.582 -2.759 2.333 0
C11 206.7 -303.1 148.4 206.7 -303.1 148.4 0.221 -0.650 0.376 0
C12 259.5 -188.9 207.0 259.5 -188.9 207.0 0.041 0.082 0.049 0
C13 229.5 -63.4 154.6 229.5 -63.4 154.6 0.348 0.484 0.379 0
H14 -262.8 245.7 114.7 -262.8 245.7 114.7 -0.001 0.004 0.017 0
H15 -419.5 183.8 58.5 -419.5 183.8 58.5 0.016 0.000 -0.005 0
H16 -293.1 72.3 114.7 -293.1 72.3 114.7 -0.004 0.000 0.010 0
H17 -96.7 218.0 -301.9 -96.7 218.0 -301.9 -0.018 0.005 -0.004 0
H18 19.0 88.2 -270.0 19.0 88.2 -270.0 -0.014 0.000 0.006 0
H19 -150.8 52.2 -305.3 -150.8 52.2 -305.3 0.017 0.004 0.010 0
H20 -71.8 119.6 94.3 -71.8 119.6 94.3 0.004 0.004 0.007 0
H21 149.1 90.5 -117.6 149.1 90.5 -117.6 -0.007 -0.012 0.011 0
H22 167.9 161.2 41.7 167.9 161.2 41.7 0.014 -0.071 0.028 0
H23 28.0 -157.4 -100.2 28.0 -157.4 -100.2 2.384 -0.296 3.132 0
H24 81.8 -380.1 -8.5 81.8 -380.1 -8.5 -0.079 0.325 -0.131 0
H25 230.1 -400.6 188.8 230.1 -400.6 188.8 0.057 0.004 0.082 0
H26 324.2 -196.8 293.3 324.2 -196.8 293.3 -0.018 -0.016 -0.021 0
H27 271.2 25.5 200.2 271.2 25.5 200.2 0.067 -0.018 0.094 0

Sum of the work: 59 zJ. Energy above the relaxed shape: 61 zJ

## CC[C@H](Br)CCOC

atom x y z x0 y0 z0 Fx Fy Fz work
C1 -49.9 -192.1 237.3 -49.9 -192.1 237.3 -0.009 0.048 0.045 0
C2 -70.7 -43.5 211.7 -70.7 -43.5 211.7 -0.031 0.011 0.044 0
C3 -70.4 -2.6 65.4 -70.4 -2.6 65.4 0.060 -0.060 0.182 0
Br4 -229.0 -77.5 -24.4 -229.0 -77.5 -24.4 -0.023 -0.015 -0.001 0
C5 54.7 -43.2 -10.2 54.7 -43.2 -10.2 -1.393 -0.259 -1.776 0
C6 55.2 15.2 -155.0 65.3 18.9 -147.6 12.234 3.765 8.696 101
O7 66.0 159.4 -132.9 66.0 159.4 -132.9 -1.118 -1.798 -1.170 0
C8 67.3 224.2 -257.9 67.3 224.2 -257.9 0.005 0.313 0.019 0
H9 -126.5 -251.0 187.3 -126.5 -251.0 187.3 -0.008 -0.023 -0.012 0
H10 47.5 -225.6 202.1 47.5 -225.6 202.1 0.009 -0.013 -0.004 0
H11 -55.5 -213.0 344.1 -55.5 -213.0 344.1 0.004 0.000 -0.021 0
H12 -164.4 -10.7 256.8 -164.4 -10.7 256.8 0.018 0.000 0.013 0
H13 9.2 13.8 259.8 9.2 13.8 259.8 -0.014 -0.011 -0.006 0
H14 -85.5 104.6 56.3 -85.5 104.6 56.3 0.011 -0.030 -0.005 0
H15 59.9 -151.7 -19.4 59.9 -151.7 -19.4 -0.033 -0.109 0.221 0
H16 140.5 -10.7 49.5 140.5 -10.7 49.5 0.089 0.289 -0.652 0
H17 -19.2 -12.0 -210.1 -19.2 -12.0 -210.1 -7.427 -2.350 -5.352 0
H18 157.6 -14.2 -196.6 157.6 -14.2 -196.6 -2.379 0.093 -0.083 0
H19 69.2 331.1 -239.1 69.2 331.1 -239.1 -0.003 0.073 -0.059 0
H20 -21.8 199.2 -316.0 -21.8 199.2 -316.0 -0.012 0.088 -0.058 0
H21 155.9 196.4 -315.9 155.9 196.4 -315.9 0.018 -0.010 -0.023 0

Sum of the work: 101 zJ. Energy above the relaxed shape: 93 zJ